## Calculated vibrations (gas phase, harmonic)

### CN(C)[C@H]1O[C@@H]1C(F)F, C5H9F2NO

Vibrational wavenumbers, cm⁻¹: 55, 84, 111, 167, 212, 239, 274, 308, 383, 422, 454, 554, 587, 614, 754, 871, 963, 1073, 1078, 1085, 1114, 1123, 1135, 1157, 1187, 1191, 1251, 1271, 1318, 1373, 1378, 1433, 1446, 1474, 1495, 1506, 1516, 1525, 1551, 2993, 3004, 3090, 3104, 3107, 3132, 3141, 3146, 3166
Zero-point energy: 380.5 kJ/mol
Entropy at 298.15 K (vibrations below 60 cm^-1 counted as 60): 402.3 J/(mol K)
Rotational constants (GHz): 3.635, 0.814, 0.787

### CN(C)[C@H]1O[C@H]1[C@H]1CO1, C6H11NO2

Vibrational wavenumbers, cm⁻¹: 51, 80, 121, 184, 242, 249, 287, 319, 336, 382, 467, 560, 619, 802, 850, 871, 895, 943, 972, 1046, 1069, 1099, 1107, 1128, 1141, 1158, 1172, 1196, 1215, 1252, 1270, 1283, 1331, 1337, 1420, 1441, 1471, 1494, 1503, 1507, 1512, 1522, 1543, 2953, 2956, 3026, 3080, 3092, 3108, 3129, 3140, 3142, 3188, 3205
Zero-point energy: 445.4 kJ/mol
Entropy at 298.15 K (vibrations below 60 cm^-1 counted as 60): 398.8 J/(mol K)
Rotational constants (GHz): 3.219, 1.025, 0.874

### CN(C)[C@H]1O[C@H]1[C@@H]1CO1, C6H11NO2

Vibrational wavenumbers, cm⁻¹: 44, 82, 128, 182, 245, 249, 290, 313, 339, 380, 458, 555, 631, 808, 854, 865, 903, 930, 983, 1047, 1070, 1093, 1110, 1128, 1142, 1158, 1175, 1198, 1215, 1252, 1272, 1276, 1333, 1339, 1421, 1443, 1474, 1495, 1504, 1508, 1514, 1524, 1545, 2954, 2958, 3035, 3083, 3090, 3114, 3131, 3139, 3139, 3185, 3211
Zero-point energy: 445.7 kJ/mol
Entropy at 298.15 K (vibrations below 60 cm^-1 counted as 60): 398.1 J/(mol K)
Rotational constants (GHz): 3.169, 1.065, 0.892